Vibrations (computed, isolated molecules, harmonic)

C=C(/C=C\SC)c1ccc(C#N)cc1, C12H11NS

Vibrational wavenumbers, cm⁻¹: 23, 53, 62, 79, 108, 146, 160, 178, 208, 236, 286, 354, 382, 411, 430, 487, 544, 561, 572, 622, 655, 686, 712, 747, 758, 773, 780, 838, 856, 866, 926, 954, 966, 978, 981, 994, 1006, 1039, 1116, 1131, 1199, 1223, 1226, 1292, 1318, 1336, 1357, 1402, 1432, 1453, 1479, 1491, 1546, 1600, 1626, 1657, 1659, 2279, 3052, 3145, 3152, 3155, 3156, 3172, 3192, 3196, 3210, 3212, 3248
Zero-point energy: 509.2 kJ/mol
Entropy at 298.15 K (vibrations below 60 cm^-1 counted as 60): 494.2 J/(mol K)
Rotational constants (GHz): 2.153, 0.224, 0.210

C=C(/C=C/SC)c1ccc(C(F)(F)F)cc1, C12H11F3S

Vibrational wavenumbers, cm⁻¹: 4, 25, 32, 51, 85, 127, 139, 156, 162, 203, 214, 253, 284, 300, 364, 404, 413, 430, 479, 560, 580, 586, 605, 621, 653, 707, 734, 742, 770, 804, 831, 860, 862, 877, 906, 965, 978, 980, 981, 995, 1006, 1037, 1088, 1125, 1142, 1176, 1204, 1206, 1246, 1313, 1319, 1339, 1356, 1361, 1369, 1433, 1444, 1478, 1491, 1557, 1617, 1621, 1657, 1670, 3051, 3142, 3150, 3153, 3154, 3162, 3190, 3194, 3207, 3215, 3245
Zero-point energy: 525.4 kJ/mol
Entropy at 298.15 K (vibrations below 60 cm^-1 counted as 60): 535.1 J/(mol K)
Rotational constants (GHz): 0.787, 0.209, 0.178

C=C(/C=C/SC)c1ccc(OC)cc1, C12H14OS

Vibrational wavenumbers, cm⁻¹: 29, 38, 56, 83, 115, 142, 157, 164, 188, 227, 247, 278, 299, 319, 357, 424, 467, 492, 532, 581, 604, 654, 693, 707, 740, 754, 824, 828, 835, 852, 871, 904, 955, 967, 978, 980, 983, 1005, 1031, 1081, 1125, 1144, 1183, 1194, 1213, 1243, 1282, 1315, 1323, 1334, 1358, 1370, 1434, 1447, 1477, 1480, 1491, 1506, 1518, 1553, 1617, 1621, 1657, 1665, 3022, 3049, 3090, 3139, 3146, 3151, 3152, 3158, 3160, 3184, 3185, 3205, 3220, 3241
Zero-point energy: 598.7 kJ/mol
Entropy at 298.15 K (vibrations below 60 cm^-1 counted as 60): 510.0 J/(mol K)
Rotational constants (GHz): 1.011, 0.284, 0.237

C=C(/C=C/SC)c1cccs1, C9H10S2

Vibrational wavenumbers, cm⁻¹: 33, 43, 72, 126, 155, 157, 176, 227, 248, 291, 381, 451, 539, 557, 571, 620, 688, 709, 720, 740, 768, 833, 855, 869, 872, 902, 920, 966, 976, 981, 1006, 1051, 1083, 1108, 1242, 1255, 1318, 1346, 1360, 1379, 1434, 1477, 1480, 1492, 1563, 1620, 1658, 3049, 3139, 3151, 3152, 3154, 3165, 3213, 3227, 3247, 3255
Zero-point energy: 425.1 kJ/mol
Entropy at 298.15 K (vibrations below 60 cm^-1 counted as 60): 455.3 J/(mol K)
Rotational constants (GHz): 1.501, 0.435, 0.360

C=C(/C=C/[N+](=O)[O-])C(=O)OC, C6H7NO4

Vibrational wavenumbers, cm⁻¹: 29, 46, 112, 121, 155, 167, 182, 218, 271, 369, 371, 440, 504, 572, 649, 657, 751, 760, 827, 860, 888, 982, 984, 1001, 1002, 1032, 1186, 1208, 1230, 1245, 1316, 1384, 1399, 1440, 1485, 1497, 1508, 1585, 1638, 1695, 1782, 3070, 3154, 3166, 3185, 3186, 3273, 3299
Zero-point energy: 346.2 kJ/mol
Entropy at 298.15 K (vibrations below 60 cm^-1 counted as 60): 437.4 J/(mol K)
Rotational constants (GHz): 2.652, 0.520, 0.436

C=C(/C=C\[N+](=O)[O-])C(=O)OC, C6H7NO4

Vibrational wavenumbers, cm⁻¹: 39, 61, 82, 104, 151, 175, 210, 275, 282, 353, 393, 429, 548, 570, 598, 675, 744, 795, 817, 829, 855, 923, 965, 973, 1000, 1039, 1187, 1195, 1222, 1250, 1352, 1381, 1407, 1443, 1480, 1496, 1507, 1586, 1650, 1704, 1797, 3068, 3153, 3159, 3174, 3185, 3256, 3262
Zero-point energy: 345.7 kJ/mol
Entropy at 298.15 K (vibrations below 60 cm^-1 counted as 60): 434.9 J/(mol K)
Rotational constants (GHz): 1.518, 1.070, 0.755